Calculated bonds broken and formed (isolated molecules, 298.15 K, bond dissociation enthalpies in kcal/mol, ±0.6 kcal/mol):

NCC1CCCC(c2ccccc2)O1 + hydrogen sulfide, S → SC1CCCC(c2ccccc2)O1 + methylamine, CN: ΔH 7.5 kcal/mol
  broken: C-C in NCC1CCCC(c2ccccc2)O1 82.2, S-H in hydrogen sulfide, S 90.9
  formed: C-S in SC1CCCC(c2ccccc2)O1 72.9, C-H in methylamine, CN 92.7